A distorted molecule: computed positions (Å), relaxed positions (Å), forces (meV/Å, ±9) and work on the way back, half of force times distance (meV); atoms in the order of the SMILES, hydrogens last

## OB(O)/C=C/[C@@H]1C[C@H]1c1ccc(F)cc1

atom x y z x0 y0 z0 Fx Fy Fz work
O1 4.865 0.551 -0.586 4.865 0.551 -0.586 -4 22 -2 0
B2 4.018 1.585 -0.314 4.018 1.585 -0.314 7 -31 -4 0
O3 4.578 2.773 0.077 4.578 2.773 0.077 -7 40 12 0
C4 2.488 1.377 -0.456 2.488 1.377 -0.456 -10 -12 -19 0
C5 1.968 0.215 -0.887 1.968 0.215 -0.887 0 12 11 0
C6 0.534 -0.096 -1.048 0.534 -0.096 -1.048 3 19 -10 0
C7 -0.457 0.998 -1.380 -0.457 0.998 -1.380 29 26 14 0
C8 -0.465 0.398 -0.015 -0.465 0.398 -0.015 -22 -20 31 0
C9 -1.573 -0.494 0.426 -1.573 -0.494 0.426 21 16 -24 0
C10 -2.901 -0.219 0.105 -2.901 -0.219 0.105 -23 39 -31 0
C11 -3.932 -1.046 0.538 -3.932 -1.046 0.538 339 301 -164 0
C12 -3.612 -2.153 1.300 -3.612 -2.153 1.300 3616 2974 -1555 0
F13 -4.521 -2.896 1.688 -4.600 -2.961 1.722 -4361 -3563 1863 320
C14 -2.307 -2.461 1.641 -2.307 -2.461 1.641 381 234 -107 0
C15 -1.293 -1.624 1.198 -1.293 -1.624 1.198 42 -9 20 0
H16 5.782 0.810 -0.472 5.782 0.810 -0.472 -14 -5 3 0
H17 3.930 3.455 0.248 3.930 3.455 0.248 22 -23 -4 0
H18 1.807 2.190 -0.212 1.807 2.190 -0.212 2 -6 -1 0
H19 2.656 -0.587 -1.131 2.656 -0.587 -1.131 1 3 1 0
H20 0.309 -1.066 -1.466 0.309 -1.066 -1.466 7 -10 -1 0
H21 -0.053 1.993 -1.501 -0.053 1.993 -1.501 -11 -15 -3 0
H22 -1.263 0.739 -2.050 -1.263 0.739 -2.050 -9 -5 -4 0
H23 -0.011 0.995 0.767 -0.011 0.995 0.767 6 7 -10 0
H24 -3.133 0.655 -0.489 -3.133 0.655 -0.489 17 1 0 0
H25 -4.964 -0.843 0.294 -4.964 -0.843 0.294 -25 -10 4 0
H26 -2.101 -3.339 2.237 -2.101 -3.339 2.237 -22 7 -10 0
H27 -0.265 -1.850 1.450 -0.265 -1.850 1.450 18 10 -7 0

Sum of the work: 320 meV. Energy above the relaxed shape: 283 meV